## Calculated bond dissociation enthalpy by substituent (gas phase, 298.15 K, ±0.5 kcal/mol)

substituent     molecule                       product                              bond dissociation enthalpy (kcal/mol)
phenyl          CSc1cccc(NC(=O)Cc2ccccc2)c1    CSc1c[c]ccc1 + [NH]C(=O)Cc1ccccc1    112.3
cyclopropyl     CSc1cccc(NC(=O)CC2CC2)c1       CSc1c[c]ccc1 + [NH]C(=O)CC1CC1       111.7
ethynyl         C#CCC(=O)Nc1cccc(SC)c1         C#CCC([NH])=O + CSc1c[c]ccc1         113.6
hydroxy         CSc1cccc(NC(=O)CO)c1           CSc1c[c]ccc1 + [NH]C(=O)CO           111.4
aminomethyl     CSc1cccc(NC(=O)CCN)c1          CSc1c[c]ccc1 + [NH]C(=O)CCN          112.7
fluoro          CSc1cccc(NC(=O)CF)c1           CSc1c[c]ccc1 + [NH]C(=O)CF           115.0
vinyl           C=CCC(=O)Nc1cccc(SC)c1         C=CCC([NH])=O + CSc1c[c]ccc1         112.5
methylthio      CSCC(=O)Nc1cccc(SC)c1          CSCC([NH])=O + CSc1c[c]ccc1          112.7
amino           CSc1cccc(NC(=O)CN)c1           CSc1c[c]ccc1 + [NH]C(=O)CN           113.0
ethyl           CCCC(=O)Nc1cccc(SC)c1          CCCC([NH])=O + CSc1c[c]ccc1          110.7
hydroxymethyl   CSc1cccc(NC(=O)CCO)c1          CSc1c[c]ccc1 + [NH]C(=O)CCO          111.6
methylsulfonyl  CSc1cccc(NC(=O)CS(C)(=O)=O)c1  CSc1c[c]ccc1 + CS(=O)(=O)CC([NH])=O  113.7

substituent  molecule          product                    bond dissociation enthalpy (kcal/mol)
tert-butyl   C=CCC#CCC(C)(C)C  [C]#CCC=C + [CH2]C(C)(C)C  126.4
acetoxy      C=CCC#CCOC(C)=O   [C]#CCC=C + [CH2]OC(C)=O   121.2
carbamoyl    C=CCC#CCC(N)=O    [C]#CCC=C + [CH2]C(N)=O    122.3
H            C=CCC#CC          [C]#CCC=C + [CH3]          125.4
amino        C=CCC#CCN         [C]#CCC=C + [CH2]N         116.5
ethynyl      C#CCC#CCC=C       C#C[CH2] + [C]#CCC=C       110.8
propargyl    C#CCCC#CCC=C      C#CC[CH2] + [C]#CCC=C      125.3
cyano        C=CCC#CCC#N       [C]#CCC=C + [CH2]C#N       114.3
phenyl       C=CCC#CCc1ccccc1  [C]#CCC=C + [CH2]c1ccccc1  112.1
chloro       C=CCC#CCCl        [C]#CCC=C + [CH2]Cl        120.3
acetamido    C=CCC#CCNC(C)=O   [C]#CCC=C + [CH2]NC(C)=O   116.4
fluoro       C=CCC#CCF         [C]#CCC=C + [CH2]F         123.0

substituent             molecule                   product                            bond dissociation enthalpy (kcal/mol)
dimethylphosphoryl      CP(C)(=O)c1cccc(CF)c1      CP(C)(=O)c1c[c]cc(CF)c1 + [H]      112.7
dimethoxyphosphoryloxy  COP(=O)(OC)Oc1cccc(CF)c1   COP(=O)(OC)Oc1c[c]cc(CF)c1 + [H]   112.9
2-furyl                 FCc1cccc(-c2ccco2)c1       FCc1c[c]cc(-c2ccco2)c1 + [H]       112.9
nitrooxy                O=[N+]([O-])Oc1cccc(CF)c1  O=[N+]([O-])Oc1c[c]cc(CF)c1 + [H]  113.4
nitrosooxy              O=NOc1cccc(CF)c1           O=NOc1c[c]cc(CF)c1 + [H]           113.0
silyl                   FCc1cccc([SiH3])c1         FCc1c[c]cc([SiH3])c1 + [H]         112.5
peroxycarboxy           O=C(OO)c1cccc(CF)c1        O=C(OO)c1c[c]cc(CF)c1 + [H]        113.4
fluoro                  FCc1cccc(F)c1              FCc1c[c]cc(F)c1 + [H]              113.1
nitroamino              O=[N+]([O-])Nc1cccc(CF)c1  O=[N+]([O-])Nc1c[c]cc(CF)c1 + [H]  113.3
methoxy                 COc1cccc(CF)c1             COc1c[c]cc(CF)c1 + [H]             112.7
2-hydroxyethyl          OCCc1cccc(CF)c1            OCCc1c[c]cc(CF)c1 + [H]            112.7